Computed heats of reaction (gas phase, 298.15 K, ±0.03 eV)

| reaction | heat of reaction (eV) |
| --- | --- |
| CC#CC + COC(C)(O)C#N -> CC#CCC(O)(C#N)OC + methane (C) | -0.103 |
| CC#CC=C(C#N)OC + water (O) -> CC#CCC(O)(C#N)OC | -0.470 |
| CC#CC(Cl)C(O)(C#N)OC + hydrogen chloride (Cl) -> CC#CCC(O)(C#N)OC + chlorine (ClCl) | 1.045 |
| hydrogen cyanide (C#N) + CC#CCC(C)(O)OC -> CC#CCC(O)(C#N)OC + methane (C) | -0.082 |